Conformers, computed (isolated molecules, atoms numbered as in the SMILES, hydrogens last, ±0.004 eV)

C/C=C(\O)COC(F)(F)F

conformer,shape,relative energy (eV)
1,C2-C3-O4-H15 155°; C2-C3-C5-O6 -131°; C3-C5-O6-C7 -169°; C5-O6-C7-F8 -57°; hydrogen bond O4-H···O6 2.25 Å,0.000
2,C2-C3-O4-H15 -161°; C2-C3-C5-O6 138°; C3-C5-O6-C7 -86°; C5-O6-C7-F8 -59°; hydrogen bond O4-H···O6 2.27 Å,0.028
3,C2-C3-O4-H15 0°; C2-C3-C5-O6 0°; C3-C5-O6-C7 179°; C5-O6-C7-F8 60°,0.049
4,C2-C3-O4-H15 7°; C2-C3-C5-O6 -120°; C3-C5-O6-C7 66°; C5-O6-C7-F8 166°,0.064
5,C2-C3-O4-H15 -2°; C2-C3-C5-O6 -1°; C3-C5-O6-C7 -107°; C5-O6-C7-F8 -64°,0.069

C/C=C(\O)Cc1ccc(C(F)(F)F)cc1

conformer,shape,relative energy (eV)
1,C2-C3-O4-H20 1°; C2-C3-C5-C6 1°; C3-C5-C6-C7 -89°; C8-C9-C10-F11 -88°,0.000
2,C2-C3-O4-H20 0°; C2-C3-C5-C6 1°; C3-C5-C6-C7 -90°; C8-C9-C10-F11 -30°,0.001
3,C2-C3-O4-H20 5°; C2-C3-C5-C6 -112°; C3-C5-C6-C7 -85°; C8-C9-C10-F11 151°,0.009
4,C2-C3-O4-H20 -4°; C2-C3-C5-C6 115°; C3-C5-C6-C7 90°; C8-C9-C10-F11 -135°,0.010
5,C2-C3-O4-H20 -1°; C2-C3-C5-C6 114°; C3-C5-C6-C7 110°; C8-C9-C10-F11 -127°,0.011

CC/C(O)=C/B(O)O

conformer,shape,relative energy (eV)
1,C1-C2-C3-O4 64°; C2-C3-O4-H14 -179°; C3-C5-B6-O7 180°; C5-B6-O7-H16 0°; C5-B6-O8-H17 -180°; hydrogen bond O4-H···O8 1.84 Å,0.000
2,C1-C2-C3-O4 64°; C2-C3-O4-H14 -179°; C3-C5-B6-O7 179°; C5-B6-O7-H16 180°; C5-B6-O8-H17 180°; hydrogen bond O4-H···O8 1.86 Å,0.149

CC/C(O)=C/Br

conformer,shape,relative energy (eV)
1,C1-C2-C3-O4 -63°; C2-C3-O4-H12 179°,0.000
2,C1-C2-C3-O4 -180°; C2-C3-O4-H12 -1°,0.211
3,C1-C2-C3-O4 64°; C2-C3-O4-H12 2°,0.214

CC/C(O)=C\Br

conformer,shape,relative energy (eV)
1,C1-C2-C3-O4 -75°; C2-C3-O4-H12 177°,0.000
2,C1-C2-C3-O4 -73°; C2-C3-O4-H12 -10°,0.060
3,C1-C2-C3-O4 180°; C2-C3-O4-H12 -1°,0.231

CC/C(O)=C/C(=O)OC

conformer,shape,relative energy (eV)
1,C1-C2-C3-O4 65°; C2-C3-O4-H15 -179°; C3-C5-C6-O7 0°; C5-C6-O8-C9 -180°; hydrogen bond O4-H···O7 1.72 Å,0.000
2,C1-C2-C3-O4 -180°; C2-C3-O4-H15 180°; C3-C5-C6-O7 0°; C5-C6-O8-C9 -180°; hydrogen bond O4-H···O7 1.72 Å,0.003
3,C1-C2-C3-O4 -66°; C2-C3-O4-H15 179°; C3-C5-C6-O7 179°; C5-C6-O8-C9 180°,0.193
4,C1-C2-C3-O4 -180°; C2-C3-O4-H15 -180°; C3-C5-C6-O7 180°; C5-C6-O8-C9 -180°,0.197